Calculated bond dissociation enthalpy by substituent (isolated molecules, 298.15 K, ±0.5 kcal/mol)

substituent: molecule, product, bond dissociation enthalpy (kcal/mol)
ethynyl: C#CC(N)(C#N)CF, C#C[C](C#N)CF + [NH2], 70.1
H: N#CC(N)CF, N#C[CH]CF + [NH2], 79.5
phenoxy: N#CC(N)(CF)Oc1ccccc1, N#C[C](CF)Oc1ccccc1 + [NH2], 79.7
fluoromethyl: N#CC(N)(CF)CF, N#C[C](CF)CF + [NH2], 80.1
methoxymethyl: COCC(N)(C#N)CF, COC[C](C#N)CF + [NH2], 80.1
chloro: N#CC(N)(Cl)CF, N#C[C](Cl)CF + [NH2], 80.7

amino: CC(=O)CC#CCN, [CH2]C(C)=O + [C]#CCN, 117.3
dimethylamino: CC(=O)CC#CCN(C)C, [CH2]C(C)=O + [C]#CCN(C)C, 117.3
H: CC#CCC(C)=O, [C]#CC + [CH2]C(C)=O, 117.8
methyl: CCC#CCC(C)=O, [C]#CCC + [CH2]C(C)=O, 117.8
ethyl: CCCC#CCC(C)=O, [C]#CCCC + [CH2]C(C)=O, 117.9
aminomethyl: CC(=O)CC#CCCN, [CH2]C(C)=O + [C]#CCCN, 117.9
methoxy: COCC#CCC(C)=O, [C]#CCOC + [CH2]C(C)=O, 117.9
isopropyl: CC(=O)CC#CCC(C)C, [CH2]C(C)=O + [C]#CCC(C)C, 118.0
tert-butyl: CC(=O)CC#CCC(C)(C)C, [CH2]C(C)=O + [C]#CCC(C)(C)C, 118.1
cyclopropyl: CC(=O)CC#CCC1CC1, [CH2]C(C)=O + [C]#CCC1CC1, 118.1
vinyl: C=CCC#CCC(C)=O, [C]#CCC=C + [CH2]C(C)=O, 118.2
hydroxy: CC(=O)CC#CCO, [CH2]C(C)=O + [C]#CCO, 118.2
formyl: CC(=O)CC#CCC=O, [CH2]C(C)=O + [C]#CCC=O, 118.3
methylthio: CSCC#CCC(C)=O, [C]#CCSC + [CH2]C(C)=O, 118.5
phenyl: CC(=O)CC#CCc1ccccc1, [CH2]C(C)=O + [C]#CCc1ccccc1, 118.5
acetamido: CC(=O)CC#CCNC(C)=O, [CH2]C(C)=O + [C]#CCNC(C)=O, 118.6
mercapto: CC(=O)CC#CCS, [CH2]C(C)=O + [C]#CCS, 118.6
ethynyl: C#CCC#CCC(C)=O, [C]#CCC#C + [CH2]C(C)=O, 118.7
acetyl: CC(=O)CC#CCC(C)=O, [CH2]C(C)=O + [C]#CCC(C)=O, 118.8
fluoro: CC(=O)CC#CCF, [CH2]C(C)=O + [C]#CCF, 118.8
hydroxymethyl: CC(=O)CC#CCCO, [CH2]C(C)=O + [C]#CCCO, 119.0
chloro: CC(=O)CC#CCCl, [CH2]C(C)=O + [C]#CCCl, 119.1
cyano: CC(=O)CC#CCC#N, [CH2]C(C)=O + [C]#CCC#N, 119.3
trifluoromethyl: CC(=O)CC#CCC(F)(F)F, [CH2]C(C)=O + [C]#CCC(F)(F)F, 119.4
bromo: CC(=O)CC#CCBr, [CH2]C(C)=O + [C]#CCBr, 119.4
benzyl: CC(=O)CC#CCCc1ccccc1, [CH2]C(C)=O + [C]#CCCc1ccccc1, 119.6
acetoxy: CC(=O)CC#CCOC(C)=O, [CH2]C(C)=O + [C]#CCOC(C)=O, 119.7
carboxy: CC(=O)CC#CCC(=O)O, [CH2]C(C)=O + [C]#CCC(=O)O, 119.9
methoxycarbonyl: COC(=O)CC#CCC(C)=O, [C]#CCC(=O)OC + [CH2]C(C)=O, 119.9
methylsulfonyl: CC(=O)CC#CCS(C)(=O)=O, [CH2]C(C)=O + [C]#CCS(C)(=O)=O, 120.6
carbamoyl: CC(=O)CC#CCC(N)=O, [CH2]C(C)=O + [C]#CCC(N)=O, 121.0
nitro: CC(=O)CC#CC[N+](=O)[O-], [CH2]C(C)=O + [C]#CC[N+](=O)[O-], 121.0

dihydroxyboryl: NCC(CO)B(O)O, NCC(C[O])B(O)O + [H], 104.0
chloro: NCC(Cl)CO, NCC(Cl)C[O] + [H], 106.1
methoxymethyl: COCC(CN)CO, COCC(CN)C[O] + [H], 106.5
4-nitrophenyl: NCC(CO)c1ccc([N+](=O)[O-])cc1, NCC(C[O])c1ccc([N+](=O)[O-])cc1 + [H], 106.7
methyl: CC(CN)CO, CC(CN)C[O] + [H], 106.8
H: NCCCO, NCCC[O] + [H], 106.8
acetoxy: CC(=O)OC(CN)CO, CC(=O)OC(CN)C[O] + [H], 107.0
trifluoromethyl: NCC(CO)C(F)(F)F, NCC(C[O])C(F)(F)F + [H], 107.1